## Conformers (computed, gas phase, atoms numbered as in the SMILES, hydrogens last, ±0.1 kcal/mol)

### N#C[C@@H]1C[C@H]1/C=C/Oc1ccccc1

{"conformer": "1", "shape": "C4-C5-C6-C7 -23°; C6-C7-O8-C9 153°; C7-O8-C9-C10 153°", "energy_above_the_lowest_kcal_per_mol": 0.00}
{"conformer": "2", "shape": "C4-C5-C6-C7 100°; C6-C7-O8-C9 -152°; C7-O8-C9-C10 -154°", "energy_above_the_lowest_kcal_per_mol": 0.35}
{"conformer": "3", "shape": "C4-C5-C6-C7 -27°; C6-C7-O8-C9 0°; C7-O8-C9-C10 -88°", "energy_above_the_lowest_kcal_per_mol": 0.40}

### N#C[C@@H]1C[C@H]1/C=C\Oc1ccccc1

{"conformer": "1", "shape": "C4-C5-C6-C7 38°; C6-C7-O8-C9 152°; C7-O8-C9-C10 -30°", "energy_above_the_lowest_kcal_per_mol": 0.00}
{"conformer": "2", "shape": "C4-C5-C6-C7 37°; C6-C7-O8-C9 150°; C7-O8-C9-C10 -30°", "energy_above_the_lowest_kcal_per_mol": 0.00}
{"conformer": "3", "shape": "C4-C5-C6-C7 119°; C6-C7-O8-C9 -153°; C7-O8-C9-C10 -154°", "energy_above_the_lowest_kcal_per_mol": 0.35}
{"conformer": "4", "shape": "C4-C5-C6-C7 122°; C6-C7-O8-C9 -155°; C7-O8-C9-C10 -154°", "energy_above_the_lowest_kcal_per_mol": 0.37}
{"conformer": "5", "shape": "C4-C5-C6-C7 -48°; C6-C7-O8-C9 155°; C7-O8-C9-C10 153°", "energy_above_the_lowest_kcal_per_mol": 0.45}

### Cl/C=C/[C@@H]1C[C@@H]1C1CC1

{"conformer": "1", "shape": "C2-C3-C4-C5 -24°; C5-C6-C7-C8 -175°", "energy_above_the_lowest_kcal_per_mol": 0.00}
{"conformer": "2", "shape": "C2-C3-C4-C5 -32°; C5-C6-C7-C8 -8°", "energy_above_the_lowest_kcal_per_mol": 0.16}
{"conformer": "3", "shape": "C2-C3-C4-C5 117°; C5-C6-C7-C8 -178°", "energy_above_the_lowest_kcal_per_mol": 0.74}
{"conformer": "4", "shape": "C2-C3-C4-C5 -31°; C5-C6-C7-C8 -128°", "energy_above_the_lowest_kcal_per_mol": 2.20}
{"conformer": "5", "shape": "C2-C3-C4-C5 -162°; C5-C6-C7-C8 -127°", "energy_above_the_lowest_kcal_per_mol": 2.35}

### Cl/C=C/[C@@H]1C[C@H]1C1CC1

{"conformer": "1", "shape": "C2-C3-C4-C5 -21°; C5-C6-C7-C8 11°", "energy_above_the_lowest_kcal_per_mol": 0.00}
{"conformer": "2", "shape": "C2-C3-C4-C5 -23°; C5-C6-C7-C8 125°", "energy_above_the_lowest_kcal_per_mol": 0.20}
{"conformer": "3", "shape": "C2-C3-C4-C5 95°; C5-C6-C7-C8 -55°", "energy_above_the_lowest_kcal_per_mol": 0.25}
{"conformer": "4", "shape": "C2-C3-C4-C5 96°; C5-C6-C7-C8 57°", "energy_above_the_lowest_kcal_per_mol": 0.35}
{"conformer": "5", "shape": "C2-C3-C4-C5 97°; C5-C6-C7-C8 -179°", "energy_above_the_lowest_kcal_per_mol": 0.65}

### Cl/C=C\[C@@H]1C[C@H]1C1CC1

{"conformer": "1", "shape": "C2-C3-C4-C5 -150°; C5-C6-C7-C8 53°", "energy_above_the_lowest_kcal_per_mol": 0.00}
{"conformer": "2", "shape": "C2-C3-C4-C5 -149°; C5-C6-C7-C8 -59°", "energy_above_the_lowest_kcal_per_mol": 0.04}
{"conformer": "3", "shape": "C2-C3-C4-C5 -147°; C5-C6-C7-C8 179°", "energy_above_the_lowest_kcal_per_mol": 0.50}